## Calculated conformers (isolated molecules, atoms numbered as in the SMILES, hydrogens last, ±0.004 eV)

### C=CC#C[C@]12CC[C@@H](C)C[C@@H]1N(C(F)F)C2

| conformer | shape | ΔE (eV) |
| --- | --- | --- |
| 1 | C11-N12-C13-F14 56°; C4 on C5 axial; C16 on C5 equatorial; C9 on C8 axial; N12 on C11 equatorial | 0.000 |
| 2 | C11-N12-C13-F14 173°; C4 on C5 axial; C16 on C5 equatorial; C9 on C8 axial; N12 on C11 equatorial | 0.006 |
| 3 | C11-N12-C13-F14 172°; C4 on C5 axial; C16 on C5 equatorial; C9 on C8 axial; N12 on C11 equatorial | 0.066 |
| 4 | C11-N12-C13-F14 -70°; C4 on C5 axial; C16 on C5 equatorial; C9 on C8 axial; N12 on C11 equatorial | 0.067 |
| 5 | C11-N12-C13-F14 173° | 0.084 |

### OCc1ccc(CCl)[nH]1

| conformer | shape | ΔE (eV) |
| --- | --- | --- |
| 1 | H10-O1-C2-C3 56°; O1-C2-C3-C4 -129°; C5-C6-C7-Cl8 116° | 0.000 |
| 2 | H10-O1-C2-C3 -170°; O1-C2-C3-C4 -147°; C5-C6-C7-Cl8 -121° | 0.053 |
| 3 | H10-O1-C2-C3 -42°; O1-C2-C3-C4 -55°; C5-C6-C7-Cl8 122° | 0.098 |